Tautomers (calculated, gas phase, 298.15 K, from a machine-learned potential, ±2 kJ/mol)

{"tautomer_a": "C#Cc1ccc2nc[nH]c2c1", "tautomer_b": "C#Cc1ccc2[nH]cnc2c1", "delta_h_a_to_b_kj_per_mol": 0.7, "delta_g_a_to_b_kj_per_mol": 0.7}